## Calculated tautomeric equilibria (isolated molecules, 298.15 K, ±0.02 eV)

tautomer A: tautomer B; ΔH (A to B) (eV); ΔG (A to B) (eV); B at equilibrium (%)
CCC=C(O)OCCc1ccccc1: CCCC(=O)OCCc1ccccc1; -1.123; -1.092; >99
CCC=C(O)OCCl: CCCC(=O)OCCl; -1.105; -1.091; >99
CCC=C(O)OCN: CCCC(=O)OCN; -1.171; -1.169; >99
C=C(O)NCOC(=O)CCC: CCCC(=O)OCNC(C)=O; -1.152; -1.168; >99
C=C(O)NCOC(O)=CCC: CCCC(=O)OCNC(C)=O; -2.261; -2.263; >99
CCC=C(O)OCNC(C)=O: CCCC(=O)OCNC(C)=O; -1.092; -1.111; >99
CCC=C(O)OCN=C(C)O: CCCC(=O)OCNC(C)=O; -1.772; -1.796; >99
CCC=C(O)OCO: CCCC(=O)OCO; -1.205; -1.173; >99
CCC=C(O)OCOC(F)(F)F: CCCC(=O)OCOC(F)(F)F; -1.097; -1.081; >99